Calculated geometry (gas phase, Å, at the energy minimum)

OCC/C=C/C=C/OC(F)(F)F, C7H9F3O2:

Rotational constants (GHz): 2.771, 0.253, 0.246

21
OCC/C=C/C=C/OC(F)(F)F
O 3.31 0.84 -0.57
C 2.98 0.67 -1.93
C 1.84 -0.33 -2.12
C 0.58 0.18 -1.51
C 0.04 -0.31 -0.38
C -1.16 0.21 0.23
C -1.67 -0.31 1.35
O -2.82 0.24 1.89
C -3.31 -0.39 2.98
F -3.63 -1.66 2.72
F -2.43 -0.41 3.99
F -4.39 0.25 3.37
H 2.50 1.05 -0.10
H 3.89 0.30 -2.41
H 2.72 1.63 -2.39
H 1.70 -0.49 -3.20
H 2.13 -1.28 -1.67
H 0.10 1.03 -1.99
H 0.52 -1.15 0.11
H -1.67 1.05 -0.24
H -1.24 -1.14 1.88

OCC/C=C/C=C\OC(F)(F)F, C7H9F3O2:

Rotational constants (GHz): 2.456, 0.254, 0.243

21
OCC/C=C/C=C\OC(F)(F)F
O 0.51 -3.37 -3.13
C 0.00 -2.14 -2.65
C -0.26 -2.16 -1.15
C -0.91 -0.90 -0.69
C -0.36 -0.03 0.16
C -1.01 1.20 0.58
C -0.49 2.09 1.43
O 0.76 1.87 1.98
C 1.17 2.77 2.88
F 2.37 2.42 3.30
F 1.24 4.00 2.37
F 0.35 2.85 3.93
H 1.37 -3.52 -2.74
H -0.93 -1.97 -3.19
H 0.68 -1.31 -2.90
H -0.91 -3.02 -0.94
H 0.68 -2.31 -0.62
H -1.90 -0.67 -1.10
H 0.62 -0.24 0.58
H -1.98 1.43 0.17
H -0.99 3.00 1.73